Acidities of CC(C)COC(=O)C(N)C(C)(C)C (computed, isolated molecules, 298.15 K, ±0.02 eV)

| ion formed | atom | deprotonation enthalpy (eV) |
| --- | --- | --- |
| CC(C)COC(=O)[C-](N)C(C)(C)C | C | 16.110 |
| CC(C)COC(=O)C([NH-])C(C)(C)C | N | 16.654 |